Calculated conformers (isolated molecules, atoms numbered as in the SMILES, hydrogens last, ±0.1 kcal/mol):

**O=C(O)C[C@@H]1C[C@H]1/C=C/Cc1ccccc1**

conformer,shape,ΔE (kcal/mol)
1,O1-C2-O3-H17 1°; O1-C2-C4-C5 5°; C2-C4-C5-C6 154°; C6-C7-C8-C9 -21°; C8-C9-C10-C11 -117°,0.00
2,O1-C2-O3-H17 1°; O1-C2-C4-C5 10°; C2-C4-C5-C6 157°; C6-C7-C8-C9 104°; C8-C9-C10-C11 119°,0.10
3,O1-C2-O3-H17 1°; O1-C2-C4-C5 10°; C2-C4-C5-C6 157°; C6-C7-C8-C9 105°; C8-C9-C10-C11 121°,0.20
4,O1-C2-O3-H17 -1°; O1-C2-C4-C5 116°; C2-C4-C5-C6 -80°; C6-C7-C8-C9 93°; C8-C9-C10-C11 -120°,1.03
5,O1-C2-O3-H17 1°; O1-C2-C4-C5 9°; C2-C4-C5-C6 158°; C6-C7-C8-C9 35°; C8-C9-C10-C11 2°,1.34

**O=C(O)C[C@@H]1C[C@H]1/C=C\Cc1ccccc1**

conformer,shape,ΔE (kcal/mol)
1,O1-C2-O3-H17 0°; O1-C2-C4-C5 13°; C2-C4-C5-C6 156°; C6-C7-C8-C9 -151°; C8-C9-C10-C11 -101°,0.00
2,O1-C2-O3-H17 -7°; O1-C2-C4-C5 78°; C2-C4-C5-C6 146°; C6-C7-C8-C9 131°; C8-C9-C10-C11 81°,0.92
3,O1-C2-O3-H17 1°; O1-C2-C4-C5 13°; C2-C4-C5-C6 157°; C6-C7-C8-C9 -147°; C8-C9-C10-C11 113°,1.40
4,O1-C2-O3-H17 0°; O1-C2-C4-C5 9°; C2-C4-C5-C6 157°; C6-C7-C8-C9 -146°; C8-C9-C10-C11 113°,1.40
5,O1-C2-O3-H17 1°; O1-C2-C4-C5 4°; C2-C4-C5-C6 154°; C6-C7-C8-C9 172°; C8-C9-C10-C11 57°,1.75

**O=C(O)C[C@@H]1C[C@@H]1/C=C\[N+](=O)[O-]**

conformer,shape,ΔE (kcal/mol)
1,O1-C2-O3-H13 1°; O1-C2-C4-C5 -119°; C2-C4-C5-C6 142°; C6-C7-C8-C9 144°; C8-C9-N10-O11 -3°,0.00
2,O1-C2-O3-H13 -1°; O1-C2-C4-C5 -11°; C2-C4-C5-C6 -93°; C6-C7-C8-C9 154°; C8-C9-N10-O11 179°,0.16
3,O1-C2-O3-H13 4°; O1-C2-C4-C5 -116°; C2-C4-C5-C6 148°; C6-C7-C8-C9 -165°; C8-C9-N10-O11 -175°,0.43
4,O1-C2-O3-H13 -1°; O1-C2-C4-C5 108°; C2-C4-C5-C6 -80°; C6-C7-C8-C9 151°; C8-C9-N10-O11 1°,0.56

**O=C(O)C[C@@H]1C[C@H]1/C=C\[N+](=O)[O-]**

conformer,shape,ΔE (kcal/mol)
1,O1-C2-O3-H13 0°; O1-C2-C4-C5 11°; C2-C4-C5-C6 157°; C6-C7-C8-C9 -147°; C8-C9-N10-O11 -179°,0.00
2,O1-C2-O3-H13 -1°; O1-C2-C4-C5 -11°; C2-C4-C5-C6 -89°; C6-C7-C8-C9 -148°; C8-C9-N10-O11 178°,0.15
3,O1-C2-O3-H13 0°; O1-C2-C4-C5 -140°; C2-C4-C5-C6 149°; C6-C7-C8-C9 -147°; C8-C9-N10-O11 0°,1.05

**O=C(O)C[C@@H]1C[C@@H]1/C=C/c1ccco1**

conformer,shape,ΔE (kcal/mol)
1,O1-C2-O3-H15 0°; O1-C2-C4-C5 17°; C2-C4-C5-C6 154°; C6-C7-C8-C9 154°; C8-C9-C10-C11 -180°,0.00
2,O1-C2-O3-H15 -1°; O1-C2-C4-C5 -5°; C2-C4-C5-C6 151°; C6-C7-C8-C9 19°; C8-C9-C10-C11 -179°,0.04
3,O1-C2-O3-H15 0°; O1-C2-C4-C5 -9°; C2-C4-C5-C6 -94°; C6-C7-C8-C9 151°; C8-C9-C10-C11 180°,0.24
4,O1-C2-O3-H15 0°; O1-C2-C4-C5 -2°; C2-C4-C5-C6 -85°; C6-C7-C8-C9 18°; C8-C9-C10-C11 -179°,0.68
5,O1-C2-O3-H15 0°; O1-C2-C4-C5 -162°; C2-C4-C5-C6 150°; C6-C7-C8-C9 18°; C8-C9-C10-C11 -180°,1.44

**O=C(O)C[C@@H]1C[C@H]1/C=C/c1ccco1**

conformer,shape,ΔE (kcal/mol)
1,O1-C2-O3-H15 1°; O1-C2-C4-C5 14°; C2-C4-C5-C6 157°; C6-C7-C8-C9 -147°; C8-C9-C10-C11 179°,0.00
2,O1-C2-O3-H15 0°; O1-C2-C4-C5 10°; C2-C4-C5-C6 158°; C6-C7-C8-C9 104°; C8-C9-C10-C11 -178°,0.35
3,O1-C2-O3-H15 0°; O1-C2-C4-C5 1°; C2-C4-C5-C6 152°; C6-C7-C8-C9 -21°; C8-C9-C10-C11 180°,0.79
4,O1-C2-O3-H15 1°; O1-C2-C4-C5 -109°; C2-C4-C5-C6 148°; C6-C7-C8-C9 37°; C8-C9-C10-C11 -179°,1.66
5,O1-C2-O3-H15 1°; O1-C2-C4-C5 11°; C2-C4-C5-C6 159°; C6-C7-C8-C9 103°; C8-C9-C10-C11 7°,1.90